Conformers (calculated, gas phase, atoms numbered as in the SMILES, hydrogens last, machine-learned potential, ±0.1 kcal/mol)

**CC(C)[C@H]1C[C@H](S(C)(=O)=O)CC[C@@H]1[N+](=O)[O-]**

conformer,shape,relative energy (kcal/mol)
1,C1-C2-C4-C5 170°; C5-C6-S7-C8 178°; C12-C13-N14-O15 -180°; C2 on C4 axial; S7 on C6 equatorial; N14 on C13 axial,0.00
2,C1-C2-C4-C5 75°; C5-C6-S7-C8 -60°; C12-C13-N14-O15 -63°,2.24
3,C1-C2-C4-C5 -59°; C5-C6-S7-C8 -178°; C12-C13-N14-O15 -75°,2.43
4,C1-C2-C4-C5 -75°; C5-C6-S7-C8 -65°; C12-C13-N14-O15 -100°; C2 on C4 axial; S7 on C6 equatorial; N14 on C13 axial,2.44
5,C1-C2-C4-C5 -53°; C5-C6-S7-C8 178°; C12-C13-N14-O15 121°,2.73

**CC(C)[C@H]1C[C@@H](S(C)(=O)=O)CC[C@H]1[N+](=O)[O-]**

conformer,shape,relative energy (kcal/mol)
1,C1-C2-C4-C5 178°; C5-C6-S7-C8 64°; C12-C13-N14-O15 -111°; C2 on C4 equatorial; S7 on C6 equatorial; N14 on C13 axial,0.00
2,C1-C2-C4-C5 81°; C5-C6-S7-C8 63°; C12-C13-N14-O15 -130°; C2 on C4 equatorial; S7 on C6 equatorial; N14 on C13 axial,1.14
3,C1-C2-C4-C5 176°; C5-C6-S7-C8 63°; C12-C13-N14-O15 -119°; C2 on C4 equatorial; S7 on C6 equatorial; N14 on C13 axial,1.19
4,C1-C2-C4-C5 176°; C5-C6-S7-C8 -174°; C12-C13-N14-O15 -110°; C2 on C4 equatorial; S7 on C6 equatorial; N14 on C13 axial,1.33
5,C1-C2-C4-C5 81°; C5-C6-S7-C8 -177°; C12-C13-N14-O15 -132°; C2 on C4 equatorial; S7 on C6 equatorial; N14 on C13 axial,2.36

**CC(C)[C@H]1C[C@@H](S(C)(=O)=O)CC[C@@H]1[N+](=O)[O-]**

conformer,shape,relative energy (kcal/mol)
1,C1-C2-C4-C5 65°; C5-C6-S7-C8 -175°; C12-C13-N14-O15 -62°; C2 on C4 equatorial; S7 on C6 equatorial; N14 on C13 equatorial,0.00
2,C1-C2-C4-C5 64°; C5-C6-S7-C8 -65°; C12-C13-N14-O15 118°; C2 on C4 equatorial; S7 on C6 equatorial; N14 on C13 equatorial,0.05
3,C1-C2-C4-C5 -60°; C5-C6-S7-C8 63°; C12-C13-N14-O15 117°; C2 on C4 equatorial; S7 on C6 equatorial; N14 on C13 equatorial,0.59
4,C1-C2-C4-C5 158°; C5-C6-S7-C8 -174°; C12-C13-N14-O15 119°; C2 on C4 equatorial; S7 on C6 equatorial; N14 on C13 equatorial,1.12
5,C1-C2-C4-C5 158°; C5-C6-S7-C8 -64°; C12-C13-N14-O15 -61°; C2 on C4 equatorial; S7 on C6 equatorial; N14 on C13 equatorial,1.14